Tautomeric equilibria (calculated, gas phase, 298.15 K, from a machine-learned potential, ±3 kJ/mol)

tautomer A: tautomer B | ΔH (A to B) (kJ/mol) | ΔG (A to B) (kJ/mol)
- COC(=O)C1CCCC(C#N)(OC)C1: COC(O)=C1CCCC(C#N)(OC)C1 | 110 | 108